Relaxed molecules: computed positions (bohr); atoms in the order of the SMILES, hydrogens last

{"atoms": ["C", "C", "O", "C", "C", "C", "C", "C", "C", "C", "F", "C", "C", "N", "C", "C", "O", "H", "H", "H", "H", "H", "H", "H", "H", "H", "H", "H", "H", "H", "H"],
 "positions": [[7.115, -3.28, 3.07], [4.902, -3.607, 4.223], [2.616, -2.578, 3.625], [2.496, -1.005, 1.45], [0.085, 0.463, 1.721], [-1.45, 1.019, -0.202], [-3.79, 2.499, -0.072], [-5.225, 2.791, -2.269], [-7.466, 4.164, -2.276], [-8.256, 5.249, -0.039], [-10.414, 6.581, -0.012], [-6.892, 5.012, 2.182], [-4.661, 3.638, 2.151], [2.593, -2.486, -0.817], [4.43, -2.243, -2.611], [4.29, -4.135, -4.735], [6.081, -0.646, -2.487], [7.389, -2.119, 1.414], [8.734, -4.233, 3.859], [4.704, -4.799, 5.869], [4.124, 0.261, 1.396], [-0.295, 1.103, 3.625], [-0.953, 0.336, -2.069], [-4.576, 1.928, -4.005], [-8.58, 4.393, -3.968], [-7.579, 5.898, 3.887], [-3.591, 3.46, 3.882], [1.271, -3.834, -1.024], [4.974, -3.247, -6.454], [5.536, -5.713, -4.283], [2.391, -4.864, -5.028]]}

Bonds of each atom but hydrogen, with their lengths:
C1: C2 2.517, H18 2.041, H19 2.038
C2: C1 2.517, O3 2.577, H20 2.042
O3: C2 2.577, C4 2.687
C4: O3 2.687, C5 2.836, N14 2.710, H21 2.063
C5: C4 2.836, C6 2.523, H22 2.044
C6: C5 2.523, C7 2.772, H23 2.049
C7: C6 2.772, C8 2.640, C13 2.645
C8: C7 2.640, C9 2.628, H24 2.044
C9: C8 2.628, C10 2.609, H25 2.039
C10: C9 2.609, F11 2.536, C12 2.617
F11: C10 2.536
C12: C10 2.617, C13 2.620, H26 2.041
C13: C7 2.645, C12 2.620, H27 2.043
N14: C4 2.710, C15 2.579, H28 1.899
C15: N14 2.579, C16 2.848, O17 2.300
C16: C15 2.848, H29 2.052, H30 2.061, H31 2.055
O17: C15 2.300

Double bonds: C1=C2, C5=C6, C15=O17
Aromatic bonds: C7:C8, C7:C13, C8:C9, C9:C10, C10:C12, C12:C13

SMILES: C=CO[C@H](/C=C/c1ccc(F)cc1)NC(C)=O


{"atoms": ["C", "S", "O", "C", "C", "C", "C", "C", "C", "O", "O", "H", "H", "H", "H", "H", "H", "H", "H", "H", "H", "H", "H"],
 "positions": [[4.993, 1.158, -0.442], [2.091, 2.857, -0.869], [2.454, 5.381, 0.372], [0.111, 1.08, 1.319], [-0.547, -1.549, 0.345], [-1.939, -1.513, -2.136], [-3.824, -3.561, -2.667], [-4.716, -0.918, -2.117], [1.245, 1.029, 3.978], [1.281, -0.868, 5.222], [2.15, 3.213, 4.836], [4.769, -0.752, -1.171], [5.523, 1.144, 1.545], [6.402, 2.163, -1.547], [-1.586, 2.258, 1.371], [-1.72, -2.44, 1.784], [1.161, -2.702, 0.232], [-0.893, -0.822, -3.75], [-4.103, -4.973, -1.221], [-3.99, -4.245, -4.581], [-5.589, -0.58, -0.301], [-5.485, 0.174, -3.657], [2.214, 4.463, 3.452]]}

Bonds of each atom but hydrogen, with their lengths:
C1: S2 3.390, H12 2.057, H13 2.057, H14 2.053
S2: C1 3.390, O3 2.836, C4 3.445
O3: S2 2.836
C4: S2 3.445, C5 2.880, C9 2.891, H15 2.066
C5: C4 2.880, C6 2.845, H16 2.059, H17 2.064
C6: C5 2.845, C7 2.834, C8 2.840, H18 2.044
C7: C6 2.834, C8 2.843, H19 2.040, H20 2.039
C8: C6 2.840, C7 2.843, H21 2.043, H22 2.038
C9: C4 2.891, O10 2.269, O11 2.515
O10: C9 2.269
O11: C9 2.515, H23 1.866

Double bonds: S2=O3, C9=O10

SMILES: C[S@](=O)[C@@H](CC1CC1)C(=O)O